Geometry and vibrations, calculated (gas phase, Å, at the energy minimum)

CN(C)c1cc2nn[nH]c2cc1C(=O)O, C9H10N4O2

25
CN(C)c1cc2nn[nH]c2cc1C(=O)O
N 1.807 3.360 1.921
C -2.110 -0.275 -1.584
H -1.458 0.081 -2.378
C 1.872 1.414 0.834
H -2.703 -0.667 1.025
H -0.336 -2.117 -1.199
N 2.609 2.403 1.404
H -2.671 0.572 -1.178
C 1.115 -0.538 -0.279
H 3.184 -0.126 0.004
C 1.507 -1.819 -0.986
H -1.517 -1.968 1.252
C 0.557 1.837 1.038
O 0.519 -2.579 -1.438
H -1.533 1.397 0.742
C -2.144 -1.462 0.522
H -2.815 -0.992 -2.001
H -2.851 -2.178 0.108
H 3.604 2.503 1.486
C -0.516 1.069 0.582
C -0.231 -0.114 -0.072
N -1.306 -0.948 -0.562
C 2.177 0.226 0.176
N 0.575 3.038 1.711
O 2.666 -2.119 -1.125

Frequencies (harmonic, cm-1): 13, 87, 104, 113, 182, 217, 235, 252, 256, 302, 312, 359, 410, 420, 452, 467, 493, 520, 604, 668, 679, 707, 745, 773, 794, 802, 847, 901, 926, 950, 1007, 1039, 1053, 1066, 1066, 1133, 1135, 1204, 1233, 1233, 1240, 1267, 1290, 1295, 1349, 1382, 1404, 1447, 1471, 1491, 1492, 1505, 1506, 1512, 1527, 1559, 1630, 1676, 1808, 2988, 3006, 3029, 3098, 3098, 3140, 3142, 3204, 3218, 3676
Zero-point energy: 121.8 kcal/mol
Entropy at 298.15 K (vibrations below 60 cm^-1 counted as 60): 462.4 J/(mol K)
Rotational constants (GHz): 0.973, 0.478, 0.342

CN(C)c1cc[nH]c1, C6H10N2

18
CN(C)c1cc[nH]c1
H 0.403 -2.142 -0.634
H 0.420 -2.938 1.743
H -0.597 2.570 -1.470
H -0.715 -0.416 -2.234
H 0.134 1.220 2.095
C 0.246 -0.108 0.287
N 0.252 0.801 -0.783
H 1.059 -0.508 -2.187
H 0.267 -1.110 3.445
C 0.337 -1.483 0.210
N 0.364 -1.969 1.498
C 0.208 0.163 -2.080
H -0.614 2.379 0.281
C -0.739 1.855 -0.662
C 0.271 -0.938 2.384
H 0.273 0.925 -2.854
C 0.197 0.233 1.671
H -1.767 1.467 -0.709

Frequencies (harmonic, cm-1): 59, 172, 229, 239, 284, 381, 394, 416, 482, 613, 628, 649, 688, 754, 842, 900, 926, 1000, 1077, 1088, 1094, 1125, 1167, 1181, 1227, 1235, 1310, 1364, 1426, 1444, 1471, 1491, 1494, 1502, 1505, 1520, 1538, 1624, 2950, 2964, 3080, 3089, 3127, 3141, 3256, 3276, 3283, 3707
Zero-point energy: 97.8 kcal/mol
Entropy at 298.15 K (vibrations below 60 cm^-1 counted as 60): 362.5 J/(mol K)
Rotational constants (GHz): 4.568, 1.577, 1.221

CN(C)c1cc[nH]c1CCCc1cnn[nH]1, C11H17N5

33
CN(C)c1cc[nH]c1CCCc1cnn[nH]1
N -0.429 0.585 -1.548
H -1.316 0.682 0.059
H 3.112 -1.581 0.203
C 1.466 0.495 0.991
C -1.461 0.064 -2.437
H 1.833 -1.085 2.414
C 2.143 -1.987 -1.625
C -2.328 0.439 3.037
N -3.156 1.354 2.466
C 0.647 -0.330 -1.355
H 2.445 0.955 1.145
H 0.778 2.286 -1.329
H -1.103 -0.049 -3.467
H 0.761 1.316 0.856
H -0.320 -1.617 1.280
N -1.766 0.696 0.989
C -1.422 0.003 2.098
H 0.638 -1.660 -3.169
H 1.118 0.359 3.110
C 0.028 1.896 -2.012
H -2.304 0.754 -2.439
C -0.291 -0.966 2.157
H -2.434 0.145 4.066
H 2.747 -2.817 -1.942
C 1.475 -0.331 -0.251
C 1.087 -0.304 2.244
H -1.801 -0.903 -2.074
N -2.808 1.508 1.218
N 2.381 -1.345 -0.441
H 0.466 1.836 -3.016
H -0.438 -1.601 3.030
C 1.071 -1.378 -2.226
H -0.819 2.581 -2.034

Frequencies (harmonic, cm-1): 28, 49, 86, 102, 105, 129, 164, 177, 219, 236, 248, 276, 321, 333, 369, 397, 446, 454, 474, 536, 599, 638, 650, 686, 699, 710, 720, 749, 815, 840, 848, 874, 908, 955, 988, 994, 997, 1004, 1058, 1066, 1072, 1090, 1112, 1120, 1125, 1136, 1166, 1178, 1183, 1197, 1217, 1244, 1254, 1283, 1305, 1313, 1351, 1362, 1384, 1386, 1437, 1444, 1445, 1468, 1481, 1490, 1491, 1497, 1503, 1506, 1509, 1510, 1517, 1532, 1636, 1644, 2990, 2990, 3027, 3036, 3041, 3080, 3090, 3090, 3098, 3102, 3128, 3135, 3138, 3256, 3268, 3276, 3680
Zero-point energy: 177.2 kcal/mol
Entropy at 298.15 K (vibrations below 60 cm^-1 counted as 60): 508.2 J/(mol K)
Rotational constants (GHz): 0.830, 0.415, 0.319

CN(C)c1ccc(C(=O)Cc2cnnc(/C=N/O)c2)cc1, C15H16N4O2

37
CN(C)c1ccc(C(=O)Cc2cnnc(/C=N/O)c2)cc1
C 1.438 -1.501 0.776
H -2.201 -2.403 -1.951
H -2.917 1.731 -1.048
C -1.979 0.117 1.102
H 2.129 1.012 2.959
H 5.194 -2.158 1.499
H -3.027 5.311 -3.032
C 0.088 -1.250 0.605
O -2.808 4.643 -3.686
H -2.314 2.561 -4.730
O -2.497 1.070 1.655
H -2.613 -1.816 0.339
C 2.220 -0.687 1.618
H 3.881 -0.431 3.817
H -0.255 1.431 2.617
H -3.863 -0.572 0.454
C 4.131 -2.149 1.280
C -2.449 1.132 -3.067
C -0.544 -0.191 1.259
N -2.797 3.472 -2.934
C 0.229 0.613 2.103
C 4.278 -0.210 2.821
C -2.512 2.467 -3.668
H 5.322 -0.506 2.790
C -2.825 -0.759 0.185
N -2.148 0.161 -3.934
N 3.564 -0.912 1.774
C -2.284 -1.357 -2.221
H 4.232 0.867 2.664
H -0.469 -1.897 -0.058
C 1.575 0.374 2.289
H 3.672 -3.029 1.741
H 1.883 -2.331 0.250
N -2.068 -1.095 -3.504
C -2.597 -0.392 -1.257
C -2.683 0.906 -1.707
H 4.013 -2.225 0.200

Frequencies (harmonic, cm-1): 9, 24, 32, 64, 72, 87, 89, 111, 116, 148, 157, 189, 197, 217, 283, 292, 294, 312, 324, 383, 423, 429, 437, 446, 461, 473, 499, 510, 533, 578, 599, 643, 663, 689, 723, 762, 772, 800, 811, 821, 849, 921, 945, 959, 960, 971, 973, 993, 998, 1005, 1019, 1041, 1060, 1090, 1118, 1141, 1149, 1153, 1169, 1181, 1204, 1211, 1219, 1265, 1278, 1284, 1319, 1335, 1349, 1370, 1399, 1401, 1446, 1448, 1468, 1477, 1486, 1490, 1496, 1503, 1522, 1538, 1572, 1580, 1604, 1638, 1654, 1680, 1722, 2999, 3004, 3068, 3083, 3085, 3123, 3141, 3152, 3158, 3170, 3194, 3200, 3201, 3224, 3226, 3835
Zero-point energy: 184.4 kcal/mol
Entropy at 298.15 K (vibrations below 60 cm^-1 counted as 60): 608.4 J/(mol K)
Rotational constants (GHz): 0.482, 0.139, 0.136